Effects of one substituent (computed, isolated molecules, 298.15 K, ±0.5 kcal/mol):

Bond dissociation enthalpy:

substituent	molecule	product	bond dissociation enthalpy (kcal/mol)
phenyl	N#CC1CCN(c2ccccc2)CC1	N#CC1C[CH]N(c2ccccc2)CC1 + [H]	90.4
vinyl	C=CN1CCC(C#N)CC1	C=CN1[CH]CC(C#N)CC1 + [H]	91.1
tert-butyl	CC(C)(C)N1CCC(C#N)CC1	CC(C)(C)N1[CH]CC(C#N)CC1 + [H]	91.2
isopropyl	CC(C)N1CCC(C#N)CC1	CC(C)N1[CH]CC(C#N)CC1 + [H]	91.3
aminomethyl	N#CC1CCN(CN)CC1	N#CC1C[CH]N(CN)CC1 + [H]	91.6
hydroxymethyl	N#CC1CCN(CO)CC1	N#CC1C[CH]N(CO)CC1 + [H]	91.6
carbamoyl	N#CC1CCN(C(N)=O)CC1	N#CC1C[CH]N(C(N)=O)CC1 + [H]	91.8
H	N#CC1CCNCC1	N#CC1C[CH]NCC1 + [H]	91.9
methyl	CN1CCC(C#N)CC1	CN1[CH]CC(C#N)CC1 + [H]	92.0
benzyl	N#CC1CCN(Cc2ccccc2)CC1	N#CC1C[CH]N(Cc2ccccc2)CC1 + [H]	92.1
dimethylamino	CN(C)N1CCC(C#N)CC1	CN(C)N1[CH]CC(C#N)CC1 + [H]	92.2
ethyl	CCN1CCC(C#N)CC1	CCN1[CH]CC(C#N)CC1 + [H]	92.4
cyclopropyl	N#CC1CCN(C2CC2)CC1	N#CC1C[CH]N(C2CC2)CC1 + [H]	92.4
acetyl	CC(=O)N1CCC(C#N)CC1	CC(=O)N1[CH]CC(C#N)CC1 + [H]	92.7
amino	N#CC1CCN(N)CC1	N#CC1C[CH]N(N)CC1 + [H]	92.7
methylthio	CSN1CCC(C#N)CC1	CSN1[CH]CC(C#N)CC1 + [H]	92.7
methoxycarbonyl	COC(=O)N1CCC(C#N)CC1	COC(=O)N1[CH]CC(C#N)CC1 + [H]	93.4
ethynyl	C#CN1CCC(C#N)CC1	C#CN1[CH]CC(C#N)CC1 + [H]	93.4
mercapto	N#CC1CCN(S)CC1	N#CC1C[CH]N(S)CC1 + [H]	93.9
carboxy	N#CC1CCN(C(=O)O)CC1	N#CC1C[CH]N(C(=O)O)CC1 + [H]	94.1
acetamido	CC(=O)NN1CCC(C#N)CC1	CC(=O)NN1[CH]CC(C#N)CC1 + [H]	94.1
formyl	N#CC1CCN(C=O)CC1	N#CC1C[CH]N(C=O)CC1 + [H]	94.2
methylsulfonyl	CS(=O)(=O)N1CCC(C#N)CC1	CS(=O)(=O)N1[CH]CC(C#N)CC1 + [H]	94.6
nitro	N#CC1CCN([N+](=O)[O-])CC1	N#CC1C[CH]N([N+](=O)[O-])CC1 + [H]	94.7
methoxy	CON1CCC(C#N)CC1	CON1[CH]CC(C#N)CC1 + [H]	95.1
hydroxy	N#CC1CCN(O)CC1	N#CC1C[CH]N(O)CC1 + [H]	95.2
trifluoromethyl	N#CC1CCN(C(F)(F)F)CC1	N#CC1C[CH]N(C(F)(F)F)CC1 + [H]	95.4
chloro	N#CC1CCN(Cl)CC1	N#CC1C[CH]N(Cl)CC1 + [H]	95.5
cyano	N#CC1CCN(C#N)CC1	N#CC1C[CH]N(C#N)CC1 + [H]	95.6
acetoxy	CC(=O)ON1CCC(C#N)CC1	CC(=O)ON1[CH]CC(C#N)CC1 + [H]	95.7
fluoro	N#CC1CCN(F)CC1	N#CC1C[CH]N(F)CC1 + [H]	96.5

substituent	molecule	product	bond dissociation enthalpy (kcal/mol)
methyl	CCCCCO[N+](=O)[O-]	[CH2]CCC + [CH2]O[N+](=O)[O-]	90.5
H	CCCCO[N+](=O)[O-]	[CH2]CC + [CH2]O[N+](=O)[O-]	90.5
aminomethyl	NCCCCCO[N+](=O)[O-]	[CH2]CCCN + [CH2]O[N+](=O)[O-]	90.5
bromo	O=[N+]([O-])OCCCCBr	[CH2]O[N+](=O)[O-] + [CH2]CCBr	90.6
isopropyl	CC(C)CCCCO[N+](=O)[O-]	[CH2]CCC(C)C + [CH2]O[N+](=O)[O-]	90.6
acetoxy	CC(=O)OCCCCO[N+](=O)[O-]	[CH2]CCOC(C)=O + [CH2]O[N+](=O)[O-]	90.8
methylsulfonyl	CS(=O)(=O)CCCCO[N+](=O)[O-]	[CH2]CCS(C)(=O)=O + [CH2]O[N+](=O)[O-]	91.1
acetyl	CC(=O)CCCCO[N+](=O)[O-]	[CH2]CCC(C)=O + [CH2]O[N+](=O)[O-]	92.1

Proton affinity:

substituent	molecule	product	proton affinity (kcal/mol)
cyano	N#Cc1cccnn1	N#Cc1cccn[nH+]1	204.3
nitro	O=[N+]([O-])c1cccnn1	O=[N+]([O-])c1cccn[nH+]1	204.3
trifluoromethyl	FC(F)(F)c1cccnn1	FC(F)(F)c1cccn[nH+]1	208.3
fluoro	Fc1cccnn1	Fc1cccn[nH+]1	208.7
methylsulfonyl	CS(=O)(=O)c1cccnn1	CS(=O)(=O)c1cccn[nH+]1	211.2
formyl	O=Cc1cccnn1	O=Cc1cccn[nH+]1	212.1
chloro	Clc1cccnn1	Clc1cccn[nH+]1	213.2
carboxy	O=C(O)c1cccnn1	O=C(O)c1cccn[nH+]1	213.5
carbamoyl	NC(=O)c1cccnn1	NC(=O)c1cccn[nH+]1	214.3
bromo	Brc1cccnn1	Brc1cccn[nH+]1	214.4
hydroxy	Oc1cccnn1	Oc1cccn[nH+]1	215.4
acetyl	CC(=O)c1cccnn1	CC(=O)c1cccn[nH+]1	216.6
mercapto	Sc1cccnn1	Sc1cccn[nH+]1	217.5
H	c1ccnnc1	c1cc[nH+]nc1	218.2
ethynyl	C#Cc1cccnn1	C#Cc1cccn[nH+]1	219.7
methoxy	COc1cccnn1	COc1cccn[nH+]1	220.8
methoxycarbonyl	COC(=O)c1cccnn1	COC(=O)c1cccn[nH+]1	221.0
methylthio	CSc1cccnn1	CSc1cccn[nH+]1	222.5
acetoxy	CC(=O)Oc1cccnn1	CC(=O)Oc1cccn[nH+]1	222.7
vinyl	C=Cc1cccnn1	C=Cc1cccn[nH+]1	223.3
methyl	Cc1cccnn1	Cc1cccn[nH+]1	223.6
hydroxymethyl	OCc1cccnn1	OCc1cccn[nH+]1	224.5
ethyl	CCc1cccnn1	CCc1cccn[nH+]1	224.9
amino	Nc1cccnn1	Nc1cccn[nH+]1	225.8
cyclopropyl	c1cnnc(C2CC2)c1	c1cn[nH+]c(C2CC2)c1	225.9
isopropyl	CC(C)c1cccnn1	CC(C)c1cccn[nH+]1	226.1
phenyl	c1ccc(-c2cccnn2)cc1	c1ccc(-c2cccn[nH+]2)cc1	226.8
tert-butyl	CC(C)(C)c1cccnn1	CC(C)(C)c1cccn[nH+]1	227.7
benzyl	c1ccc(Cc2cccnn2)cc1	c1ccc(Cc2cccn[nH+]2)cc1	229.1
aminomethyl	NCc1cccnn1	NCc1cccn[nH+]1	230.6
dimethylamino	CN(C)c1cccnn1	CN(C)c1cccn[nH+]1	233.1